Distorted molecules, calculated positions (Å), relaxed positions (Å), forces (kcal/mol/Å, ±0.2) and work on the way back, half of force times distance (kcal/mol). Atoms in the order of the SMILES, hydrogens last

C=C[C@@H](OC(=O)CC1CC1)C1CC1

C1: at (-0.075, -3.241, 1.098); relaxed (-0.056, -3.255, 1.093); force (12.7, -23.1, -57.9); work (0.4)
C2: at (-0.261, -2.247, 1.900); relaxed (-0.264, -2.241, 1.928); force (-10.8, 54.5, 61.1); work (1.0)
C3: at (-0.409, -0.772, 1.537); relaxed (-0.404, -0.802, 1.539); force (5.6, -32.0, 11.7); work (0.5)
O4: at (-0.377, -0.695, 0.129); relaxed (-0.343, -0.709, 0.103); force (7.5, 5.1, -25.9); work (0.4)
C5: at (0.296, 0.338, -0.415); relaxed (0.299, 0.356, -0.411); force (-1.2, 23.3, 23.4); work (0.3)
O6: at (0.825, 1.221, 0.236); relaxed (0.846, 1.205, 0.245); force (-5.5, -18.6, -10.5); work (0.0)
C7: at (0.219, 0.327, -1.896); relaxed (0.222, 0.335, -1.917); force (-12.2, -1.1, -43.5); work (0.4)
C8: at (1.067, 1.418, -2.564); relaxed (1.060, 1.401, -2.558); force (-11.5, -25.8, 6.0); work (0.3)
C9: at (2.502, 1.116, -2.854); relaxed (2.503, 1.118, -2.842); force (7.6, 21.8, 0.5); work (0.0)
C10: at (1.501, 1.235, -3.991); relaxed (1.515, 1.210, -3.975); force (-4.6, -58.3, 14.6); work (0.8)
C11: at (-1.703, -0.227, 2.029); relaxed (-1.696, -0.218, 2.035); force (6.6, 12.5, 32.0); work (0.2)
C12: at (-1.744, 0.337, 3.480); relaxed (-1.726, 0.345, 3.428); force (11.6, 1.1, -46.8); work (1.3)
C13: at (-1.791, 1.244, 2.269); relaxed (-1.804, 1.265, 2.242); force (-49.8, 20.6, -8.3); work (0.7)
H14: at (0.052, -4.222, 1.480); relaxed (0.028, -4.265, 1.466); force (-0.4, -17.1, 4.4); work (0.3)
H15: at (0.023, -3.097, 0.009); relaxed (0.036, -3.097, 0.029); force (-3.0, -2.4, 16.4); work (0.1)
H16: at (-0.338, -2.426, 2.998); relaxed (-0.358, -2.422, 2.992); force (1.7, 3.3, -20.7); work (0.1)
H17: at (0.442, -0.217, 1.929); relaxed (0.425, -0.222, 1.951); force (-1.7, 2.7, 3.7); work (0.0)
H18: at (-0.866, 0.403, -2.216); relaxed (-0.832, 0.436, -2.186); force (24.3, 2.0, 12.5); work (0.6)
H19: at (0.516, -0.664, -2.291); relaxed (0.527, -0.657, -2.258); force (0.3, 8.7, 7.4); work (0.2)
H20: at (0.821, 2.408, -2.265); relaxed (0.824, 2.410, -2.253); force (-1.1, 13.5, 5.8); work (0.0)
H21: at (3.202, 1.953, -2.730); relaxed (3.212, 1.921, -2.717); force (-7.1, -12.4, -2.0); work (0.1)
H22: at (2.895, 0.154, -2.556); relaxed (2.877, 0.138, -2.583); force (-2.3, -0.5, -3.9); work (0.1)
H23: at (1.562, 2.071, -4.620); relaxed (1.559, 2.077, -4.616); force (0.6, 20.1, -16.2); work (0.0)
H24: at (1.197, 0.264, -4.466); relaxed (1.234, 0.294, -4.471); force (7.6, 27.7, 8.4); work (0.5)
H25: at (-2.556, -0.795, 1.714); relaxed (-2.582, -0.738, 1.696); force (-8.4, 1.7, -3.9); work (0.2)
H26: at (-0.804, 0.330, 3.986); relaxed (-0.804, 0.335, 3.989); force (5.2, -2.7, 11.1); work (0.0)
H27: at (-2.639, 0.194, 4.034); relaxed (-2.617, 0.187, 4.016); force (-7.9, -2.3, 8.5); work (-0.2)
H28: at (-0.941, 1.866, 2.014); relaxed (-0.931, 1.857, 2.009); force (-0.2, -4.9, 2.8); work (0.0)
H29: at (-2.795, 1.737, 2.037); relaxed (-2.752, 1.733, 2.028); force (36.4, -17.2, 9.2); work (0.8)

Sum of the work: 9.4 kcal/mol. Energy above the relaxed shape: 9.5 kcal/mol

CC(=O)NCN(C=O)CCF

C1: at (-2.438, 1.929, -0.300); relaxed (-2.438, 1.929, -0.300); force (0.1, -0.5, 0.0); work (0.0)
C2: at (-1.456, 0.912, -0.818); relaxed (-1.456, 0.912, -0.818); force (-0.2, 0.9, 0.4); work (0.0)
O3: at (-1.819, -0.144, -1.314); relaxed (-1.819, -0.144, -1.314); force (0.2, 0.0, -0.4); work (0.0)
N4: at (-0.145, 1.252, -0.708); relaxed (-0.145, 1.252, -0.708); force (-0.2, 0.9, -0.2); work (0.0)
C5: at (0.912, 0.345, -1.068); relaxed (0.912, 0.345, -1.068); force (1.6, -3.0, 3.2); work (0.0)
N6: at (1.456, -0.387, 0.064); relaxed (1.456, -0.387, 0.064); force (-7.6, -17.7, -11.5); work (0.0)
C7: at (2.068, 0.350, 1.021); relaxed (2.068, 0.350, 1.021); force (-17.9, -205.3, 17.5); work (0.0)
O8: at (2.183, 1.464, 0.964); relaxed (2.194, 1.561, 0.958); force (26.0, 232.3, -9.3); work (11.4)
C9: at (1.183, -1.796, 0.254); relaxed (1.183, -1.796, 0.254); force (-0.7, 1.8, -1.0); work (0.0)
C10: at (-0.212, -2.076, 0.766); relaxed (-0.212, -2.076, 0.766); force (0.5, -1.0, -0.5); work (0.0)
F11: at (-0.357, -1.475, 2.011); relaxed (-0.357, -1.475, 2.011); force (-0.2, 0.3, 0.4); work (0.0)
H12: at (-3.016, 1.470, 0.500); relaxed (-3.016, 1.470, 0.500); force (0.0, 0.0, 0.0); work (0.0)
H13: at (-1.959, 2.831, 0.073); relaxed (-1.959, 2.831, 0.073); force (0.0, 0.3, 0.1); work (0.0)
H14: at (-3.124, 2.187, -1.102); relaxed (-3.124, 2.187, -1.102); force (-0.2, 0.1, -0.1); work (0.0)
H15: at (0.124, 2.063, -0.178); relaxed (0.124, 2.063, -0.178); force (-1.4, -0.3, -0.6); work (0.0)
H16: at (0.513, -0.368, -1.783); relaxed (0.513, -0.368, -1.783); force (0.1, 0.5, -0.2); work (0.0)
H17: at (1.718, 0.920, -1.515); relaxed (1.718, 0.920, -1.515); force (-0.1, 0.6, -1.0); work (0.0)
H18: at (2.449, -0.246, 1.861); relaxed (2.449, -0.246, 1.861); force (0.4, -9.1, 2.7); work (0.0)
H19: at (1.329, -2.325, -0.688); relaxed (1.329, -2.325, -0.688); force (-0.2, -0.7, 0.0); work (0.0)
H20: at (1.910, -2.183, 0.968); relaxed (1.910, -2.183, 0.968); force (0.1, 0.0, 0.0); work (0.0)
H21: at (-0.356, -3.149, 0.892); relaxed (-0.356, -3.149, 0.892); force (-0.3, 0.1, 0.2); work (0.0)
H22: at (-0.974, -1.671, 0.103); relaxed (-0.974, -1.671, 0.103); force (0.1, -0.1, 0.1); work (0.0)

Sum of the work: 11.4 kcal/mol. Energy above the relaxed shape: 10.2 kcal/mol

CS(=O)(=O)COCOCC1CCC1

C1: at (-3.458, -0.116, 1.800); relaxed (-3.458, -0.116, 1.800); force (0.5, 1.0, 0.3); work (0.0)
S2: at (-2.007, -1.055, 1.453); relaxed (-2.007, -1.055, 1.453); force (-0.4, -0.7, -0.5); work (0.0)
O3: at (-0.868, -0.260, 1.809); relaxed (-0.868, -0.260, 1.809); force (0.2, 0.2, 0.1); work (0.0)
O4: at (-2.162, -2.376, 1.986); relaxed (-2.162, -2.376, 1.986); force (0.1, 0.3, -0.1); work (0.0)
C5: at (-2.051, -1.220, -0.327); relaxed (-2.051, -1.220, -0.327); force (0.4, 0.0, 0.4); work (0.0)
O6: at (-2.134, 0.054, -0.902); relaxed (-2.134, 0.054, -0.902); force (-0.3, 0.5, -0.1); work (0.0)
C7: at (-1.341, 0.193, -2.073); relaxed (-1.341, 0.193, -2.073); force (0.1, 0.1, 0.5); work (0.0)
O8: at (0.002, -0.029, -1.846); relaxed (0.002, -0.029, -1.846); force (0.5, -0.1, 0.2); work (0.0)
C9: at (0.618, 0.984, -1.042); relaxed (0.618, 0.984, -1.042); force (0.7, 1.2, 0.4); work (0.0)
C10: at (2.045, 0.582, -0.805); relaxed (2.045, 0.582, -0.805); force (13.9, 11.6, -0.4); work (0.0)
C11: at (2.913, 1.485, 0.173); relaxed (2.861, 1.422, 0.203); force (-87.0, -99.5, 52.9); work (6.2)
C12: at (3.507, 0.110, 0.702); relaxed (3.507, 0.110, 0.702); force (4.6, 14.6, -9.6); work (0.0)
C13: at (2.316, -0.654, 0.083); relaxed (2.316, -0.654, 0.083); force (1.2, 13.1, 2.3); work (0.0)
H14: at (-4.332, -0.688, 1.503); relaxed (-4.332, -0.688, 1.503); force (-0.3, -0.3, -0.2); work (0.0)
H15: at (-3.456, 0.048, 2.875); relaxed (-3.456, 0.048, 2.875); force (0.0, 0.0, -0.1); work (0.0)
H16: at (-3.394, 0.828, 1.265); relaxed (-3.394, 0.828, 1.265); force (-0.1, -0.5, 0.2); work (0.0)
H17: at (-2.912, -1.843, -0.577); relaxed (-2.912, -1.843, -0.577); force (-0.4, -0.3, -0.1); work (0.0)
H18: at (-1.120, -1.734, -0.573); relaxed (-1.120, -1.734, -0.573); force (0.1, -0.1, 0.1); work (0.0)
H19: at (-1.652, -0.535, -2.822); relaxed (-1.652, -0.535, -2.822); force (-0.1, -0.3, -0.4); work (0.0)
H20: at (-1.541, 1.212, -2.410); relaxed (-1.541, 1.212, -2.410); force (0.1, 0.1, 0.1); work (0.0)
H21: at (0.091, 1.066, -0.090); relaxed (0.091, 1.066, -0.090); force (-0.3, 0.2, 0.3); work (0.0)
H22: at (0.556, 1.943, -1.569); relaxed (0.556, 1.943, -1.569); force (0.0, -0.1, 0.0); work (0.0)
H23: at (2.575, 0.495, -1.755); relaxed (2.575, 0.495, -1.755); force (-1.8, -2.1, -1.4); work (0.0)
H24: at (2.206, 1.848, 0.964); relaxed (2.206, 1.848, 0.964); force (16.7, 2.3, -15.2); work (0.0)
H25: at (3.510, 2.202, -0.188); relaxed (3.510, 2.202, -0.188); force (50.1, 58.8, -30.7); work (0.0)
H26: at (4.434, -0.099, 0.169); relaxed (4.434, -0.099, 0.169); force (0.8, -3.0, 1.0); work (0.0)
H27: at (3.678, 0.005, 1.770); relaxed (3.678, 0.005, 1.770); force (-0.1, 1.6, 0.3); work (0.0)
H28: at (1.511, -0.783, 0.807); relaxed (1.511, -0.783, 0.807); force (0.2, -0.1, -0.1); work (0.0)
H29: at (2.514, -1.601, -0.413); relaxed (2.514, -1.601, -0.413); force (0.6, 1.4, 0.1); work (0.0)

Sum of the work: 6.2 kcal/mol. Energy above the relaxed shape: 5.9 kcal/mol

CC(=O)CC[C@@H](O)CO

C1: at (-1.660, 3.073, 0.301); relaxed (-1.654, 2.825, 0.336); force (-121.7, -298.8, 61.3); work (37.8)
C2: at (-1.012, 1.634, 0.725); relaxed (-0.753, 1.646, 0.580); force (240.5, 154.5, -4.7); work (32.4)
O3: at (0.474, 1.913, 1.136); relaxed (0.356, 1.784, 1.056); force (-170.5, -45.7, -31.8); work (14.3)
C4: at (-1.330, 0.375, 0.212); relaxed (-1.309, 0.290, 0.204); force (36.7, -98.8, 88.7); work (4.2)
C5: at (-0.328, -0.901, 0.397); relaxed (-0.376, -0.878, 0.492); force (-43.1, 99.8, 125.8); work (8.2)
C6: at (0.665, -1.079, -0.604); relaxed (0.656, -1.115, -0.597); force (18.8, -49.7, -87.0); work (0.5)
O7: at (1.498, 0.008, -0.948); relaxed (1.377, 0.065, -0.938); force (-22.0, 22.8, 36.6); work (2.2)
C8: at (1.657, -2.163, -0.095); relaxed (1.645, -2.196, -0.205); force (11.1, -9.8, -84.0); work (4.7)
O9: at (2.601, -2.390, -1.207); relaxed (2.619, -2.376, -1.209); force (11.5, 72.8, 7.7); work (0.6)
H10: at (-2.588, 2.592, 0.758); relaxed (-2.614, 2.677, 0.830); force (-4.4, 56.1, 12.7); work (2.9)
H11: at (-1.965, 2.928, -0.603); relaxed (-1.850, 2.911, -0.733); force (-16.6, 6.7, -138.8); work (8.0)
H12: at (-1.170, 3.709, 0.721); relaxed (-1.184, 3.735, 0.696); force (115.1, 177.0, 99.5); work (0.3)
H13: at (-1.569, 0.311, -0.722); relaxed (-1.583, 0.326, -0.854); force (-39.7, 15.8, -134.4); work (9.3)
H14: at (-2.162, 0.034, 0.743); relaxed (-2.250, 0.180, 0.749); force (-44.1, -11.4, 19.3); work (1.2)
H15: at (0.078, -0.442, 1.442); relaxed (0.133, -0.704, 1.443); force (1.8, -43.1, -46.7); work (5.7)
H16: at (-0.893, -1.816, 0.644); relaxed (-0.964, -1.791, 0.604); force (4.8, 12.0, -9.4); work (0.2)
H17: at (0.020, -1.400, -1.670); relaxed (0.155, -1.422, -1.519); force (51.0, 10.5, 63.4); work (8.1)
H18: at (1.490, 0.473, -0.076); relaxed (1.454, 0.605, -0.142); force (9.4, 11.6, -23.1); work (1.4)
H19: at (1.062, -3.122, -0.257); relaxed (1.136, -3.151, -0.076); force (23.4, 16.3, 50.4); work (5.2)
H20: at (2.366, -1.698, 0.701); relaxed (2.111, -1.923, 0.749); force (-49.6, -35.3, -5.5); work (10.2)
H21: at (2.890, -1.405, -1.365); relaxed (2.891, -1.490, -1.467); force (-12.5, -63.4, 0.0); work (2.7)

Sum of the work: 159.8 kcal/mol. Energy above the relaxed shape: 181.0 kcal/mol